**Vibrations, calculated (isolated molecules, harmonic)**

CC(=O)O[C@@H]1CC[C@H](C(C)(C)C)CC1, C12H22O2

Frequencies (harmonic, cm-1): 21, 40, 44, 72, 99, 150, 190, 204, 218, 254, 260, 273, 289, 338, 339, 365, 388, 390, 442, 444, 473, 487, 527, 609, 638, 675, 772, 788, 835, 866, 910, 933, 941, 947, 950, 956, 958, 978, 1024, 1038, 1048, 1058, 1066, 1072, 1099, 1108, 1141, 1190, 1212, 1212, 1265, 1268, 1282, 1288, 1314, 1335, 1340, 1377, 1381, 1385, 1389, 1397, 1402, 1405, 1409, 1420, 1430, 1479, 1481, 1486, 1488, 1491, 1492, 1494, 1498, 1504, 1514, 1517, 1528, 1792, 2966, 3024, 3027, 3030, 3032, 3034, 3041, 3047, 3065, 3085, 3094, 3094, 3095, 3096, 3099, 3100, 3104, 3115, 3117, 3118, 3139, 3180
Zero-point energy: 204.3 kcal/mol
Entropy at 298.15 K (vibrations below 60 cm^-1 counted as 60): 516.4 J/(mol K)
Rotational constants (GHz): 1.355, 0.351, 0.342

CC(=O)O[C@@H]1CC[C@@H](C(F)(F)F)CC1, C9H13F3O2

Frequencies (harmonic, cm-1): 42, 48, 60, 77, 91, 141, 169, 215, 229, 252, 318, 343, 385, 403, 453, 465, 473, 544, 566, 577, 612, 664, 710, 808, 812, 875, 914, 924, 933, 986, 1000, 1027, 1050, 1072, 1081, 1086, 1124, 1132, 1170, 1191, 1220, 1250, 1281, 1285, 1291, 1310, 1332, 1345, 1358, 1370, 1386, 1403, 1407, 1424, 1434, 1480, 1488, 1493, 1500, 1506, 1516, 1796, 3033, 3038, 3040, 3045, 3053, 3066, 3067, 3100, 3106, 3108, 3111, 3141, 3182
Zero-point energy: 137.2 kcal/mol
Entropy at 298.15 K (vibrations below 60 cm^-1 counted as 60): 491.0 J/(mol K)
Rotational constants (GHz): 1.981, 0.280, 0.267